Geometry and vibrations of C(COc1nnsn1)CO[C@@H]1CS[C@H]2CCC[C@@H]2C1, C12H19N3O2S2, calculated (isolated molecules, Å, at the energy minimum)

38
C(COc1nnsn1)CO[C@@H]1CS[C@H]2CCC[C@@H]2C1 C12H19N3O2S2
H -0.4432 -1.2360 -3.8123
H 0.5012 -2.8179 -1.9978
N -2.2705 1.4662 -1.2780
C 2.3046 1.9065 3.4666
H 1.6563 0.0027 4.3234
H -3.1135 -2.4042 -2.9090
H 3.4256 1.7980 1.5645
S -0.4126 -1.0023 2.6234
H -1.4215 -1.8977 0.6964
C 1.2067 0.9021 3.8991
H 2.2839 -0.3441 1.8446
H 0.5256 1.2095 -0.1067
C 1.6511 0.5127 1.5850
N -1.7087 1.0429 -3.4731
C 0.5097 0.5425 2.5930
C -1.0287 -1.9787 -3.2727
H 0.5233 1.3116 4.6400
C -2.4897 -1.5627 -3.1989
C -2.2350 0.6072 -2.3514
H 1.8884 2.6444 1.4541
C 1.1677 0.3619 0.1554
H 2.0523 2.9203 3.7717
O -0.0326 -0.9198 -1.4092
H -2.8349 -1.1714 -4.1553
N -1.7399 2.6001 -1.5867
H -0.1849 1.3415 2.3102
S -1.2286 2.5599 -3.1625
H 2.0053 0.3590 -0.5443
C -0.8535 -0.9848 0.8686
C -0.3930 -2.1916 -1.9124
H -1.0941 -2.6974 -1.2398
H 3.2550 1.6599 3.9364
H 1.0109 -1.7868 0.1507
H -0.9913 -2.9075 -3.8453
C 0.3692 -0.9177 -0.0444
C 2.3979 1.8011 1.9252
O -2.7519 -0.5939 -2.1687
H -1.5066 -0.1359 0.6603

Vibrational wavenumbers, cm⁻¹: 23, 31, 38, 58, 72, 82, 104, 139, 167, 170, 201, 240, 267, 275, 287, 318, 331, 352, 371, 418, 436, 477, 525, 545, 562, 572, 611, 634, 669, 758, 764, 783, 792, 823, 848, 852, 882, 886, 905, 915, 917, 940, 964, 972, 981, 1021, 1031, 1043, 1066, 1081, 1105, 1108, 1126, 1139, 1148, 1160, 1173, 1176, 1220, 1228, 1257, 1261, 1267, 1271, 1278, 1282, 1295, 1304, 1325, 1327, 1333, 1346, 1359, 1371, 1380, 1390, 1394, 1411, 1414, 1439, 1470, 1478, 1492, 1495, 1496, 1501, 1521, 1523, 1570, 2987, 2998, 3000, 3012, 3023, 3033, 3042, 3050, 3056, 3057, 3068, 3071, 3080, 3093, 3107, 3112, 3118, 3122, 3136
Zero-point energy: 8.567 eV
Entropy at 298.15 K (vibrations below 60 cm^-1 counted as 60): 574.6 J/(mol K)
Rotational constants (GHz): 0.520, 0.201, 0.170